**Conformers of O=C1C[C@H](Cc2ccccc2)CO1, computed (gas phase, atoms numbered as in the SMILES, hydrogens last, from a machine-learned potential, ±0.4 kJ/mol)**

{"conformer": "1", "shape": "C3-C4-C5-C6 -178°; C4-C5-C6-C7 -74°", "delta_e_kj_per_mol": 0.00}
{"conformer": "2", "shape": "C3-C4-C5-C6 66°; C4-C5-C6-C7 -104°", "delta_e_kj_per_mol": 0.48}
{"conformer": "3", "shape": "C3-C4-C5-C6 -55°; C4-C5-C6-C7 88°", "delta_e_kj_per_mol": 3.58}
{"conformer": "4", "shape": "C3-C4-C5-C6 -56°; C4-C5-C6-C7 -90°", "delta_e_kj_per_mol": 6.77}